## Geometry (calculated, isolated molecules, Å, at the energy minimum)

### C[C@@H](C=O)C(F)(F)F, C4H5F3O

13
C4H5F3O
C 1.057 -0.761 -0.595
C -0.032 -0.236 0.323
C 0.437 0.935 1.171
O 1.594 1.257 1.255
C -1.281 0.155 -0.435
F -1.051 1.163 -1.283
F -1.767 -0.864 -1.147
F -2.252 0.554 0.399
H 1.363 0.007 -1.302
H 1.927 -1.034 -0.004
H 0.709 -1.632 -1.142
H -0.358 -1.011 1.024
H -0.345 1.467 1.736

Rotational constants (GHz): 3.252, 1.579, 1.340

### NS(=O)(=O)c1ncn(/C=N/c2cnno2)n1, C5H5N7O3S

21
C5H5N7O3S
N -0.003 1.326 -4.577
S -1.048 0.399 -3.757
O -0.848 -0.943 -4.166
O -2.309 1.048 -3.809
C -0.514 0.521 -2.071
N -0.095 1.710 -1.538
C 0.136 1.395 -0.288
N -0.134 0.078 -0.084
C -0.029 -0.689 1.071
N 0.389 -0.141 2.139
C 0.483 -0.923 3.269
C 0.895 -0.583 4.517
N 0.806 -1.718 5.285
N 0.383 -2.684 4.609
O 0.151 -2.217 3.263
N -0.553 -0.495 -1.243
H -0.033 2.300 -4.312
H 0.928 0.940 -4.635
H 0.487 2.041 0.496
H -0.329 -1.723 0.932
H 1.236 0.357 4.903

Rotational constants (GHz): 2.045, 0.165, 0.158

### Brc1ncc2ccc(SCc3conn3)cc2n1, C11H7BrN4OS

25
C11H7BrN4OS
Br 2.603 -1.979 -4.061
C 1.958 -0.557 -3.002
N 1.940 0.641 -3.626
C 1.493 1.642 -2.898
C 1.062 1.489 -1.566
C 0.569 2.542 -0.760
C 0.148 2.286 0.515
C 0.217 0.968 1.050
S -0.353 0.799 2.698
C -0.611 -0.990 2.853
C -1.735 -1.495 2.026
C -1.784 -2.157 0.846
O -3.056 -2.366 0.515
N -3.834 -1.788 1.565
N -3.048 -1.300 2.407
C 0.717 -0.062 0.288
C 1.133 0.185 -1.037
N 1.596 -0.856 -1.787
H 1.466 2.616 -3.373
H 0.515 3.543 -1.166
H -0.252 3.080 1.130
H 0.314 -1.523 2.649
H -0.844 -1.125 3.907
H -1.035 -2.524 0.167
H 0.823 -1.069 0.660

Rotational constants (GHz): 0.492, 0.152, 0.127